**Calculated reaction enthalpies from bond strengths (isolated molecules, 298.15 K, bond dissociation enthalpies in kcal/mol, machine-learned potential, ±0.5 kcal/mol)**

CN(CCCO)[N+](=O)[O-] + F -> OCCF + CN(C)[N+](=O)[O-]; broken C-C in CN(CCCO)[N+](=O)[O-] 84.6, F-H in F 136.3; formed C-F in OCCF 113.8, C-H in CN(C)[N+](=O)[O-] 93.1; ΔH 220.9 - 206.9 = 14.0 kcal/mol